## Calculated bond strengths (gas phase, 298.15 K, from a machine-learned potential, ±0.02 eV)

### C#CCNC(=O)NCO

| bond | radicals formed | bond dissociation enthalpy (eV) |
| --- | --- | --- |
| C-H | [C]#CCNC(=O)NCO + [H] | 5.783 |
| C-C | [C]#C + [CH2]NC(=O)NCO | 5.048 |
| O-H | C#CCNC(=O)NC[O] + [H] | 4.690 |
| N-H | C#CCNC(=O)[N]CO + [H] | 4.532 |
| N-H | C#CC[N]C(=O)NCO + [H] | 4.505 |
| C-N | C#CCN[C]=O + [NH]CO | 4.184 |
| C-N | C#CC[NH] + O=[C]NCO | 4.177 |
| C-H | C#CCNC(=O)N[CH]O + [H] | 4.137 |
| C-N | C#CCNC([NH])=O + [CH2]O | 4.087 |
| C-O | C#CCNC(=O)N[CH2] + [OH] | 4.086 |
| C-H | C#C[CH]NC(=O)NCO + [H] | 3.574 |
| C-N | C#C[CH2] + [NH]C(=O)NCO | 3.408 |

### N#Cc1cccc(C(=O)OCC(=O)O)c1

| bond | radicals formed | bond dissociation enthalpy (eV) |
| --- | --- | --- |
| C-C | [C]#N + O=C(O)COC(=O)c1c[c]ccc1 | 5.770 |
| C-H | N#Cc1[c]c(C(=O)OCC(=O)O)ccc1 + [H] | 5.016 |
| C-H | N#Cc1[c]ccc(C(=O)OCC(=O)O)c1 + [H] | 4.976 |
| C-H | N#Cc1cc[c]c(C(=O)OCC(=O)O)c1 + [H] | 4.966 |
| C-H | N#Cc1c[c]cc(C(=O)OCC(=O)O)c1 + [H] | 4.935 |
| O-H | N#Cc1cccc(C(=O)OCC([O])=O)c1 + [H] | 4.848 |
| C-O | N#Cc1cccc(C(=O)OC[C]=O)c1 + [OH] | 4.744 |
| C-C | N#Cc1c[c]ccc1 + O=[C]OCC(=O)O | 4.726 |
| C-O | N#Cc1cccc([C]=O)c1 + [O]CC(=O)O | 4.426 |
| C-H | N#Cc1cccc(C(=O)O[CH]C(=O)O)c1 + [H] | 4.028 |
| C-C | [CH2]OC(=O)c1cccc(C#N)c1 + O=[C]O | 3.883 |
| C-O | N#Cc1cccc(C([O])=O)c1 + [CH2]C(=O)O | 3.642 |

### C=Cc1cc(CN)c(C(N)=O)o1

| bond | radicals formed | bond dissociation enthalpy (eV) |
| --- | --- | --- |
| C-C | [CH]=C + NCc1c[c]oc1C(N)=O | 5.465 |
| C-H | C=Cc1[c]c(CN)c(C(N)=O)o1 + [H] | 5.209 |
| N-H | C=Cc1cc(CN)c(C([NH])=O)o1 + [H] | 4.934 |
| C-H | [CH]=Cc1cc(CN)c(C(N)=O)o1 + [H] | 4.879 |
| C-C | C=Cc1cc(CN)[c]o1 + N[C]=O | 4.854 |
| C-C | C=Cc1c[c]c(C(N)=O)o1 + [CH2]N | 4.585 |
| C-H | C=[C]c1cc(CN)c(C(N)=O)o1 + [H] | 4.457 |
| N-H | C=Cc1cc(C[NH])c(C(N)=O)o1 + [H] | 4.379 |
| C-N | C=Cc1cc(CN)c([C]=O)o1 + [NH2] | 4.377 |
| C-H | C=Cc1cc([CH]N)c(C(N)=O)o1 + [H] | 3.244 |
| C-N | [CH2]c1cc(C=C)oc1C(N)=O + [NH2] | 3.205 |